## Computed effects of one substituent (gas phase, 298.15 K, ±0.6 kcal/mol)

### Bond dissociation enthalpy

| substituent | molecule | product | bond dissociation enthalpy (kcal/mol) |
| --- | --- | --- | --- |
| chloromethyl | NCc1ccc(CCl)cc1 | NCc1[c]cc(CCl)cc1 + [H] | 112.7 |
| 2-oxopropyl | CC(=O)Cc1ccc(CN)cc1 | CC(=O)Cc1c[c]c(CN)cc1 + [H] | 112.5 |
| isopropyl | CC(C)c1ccc(CN)cc1 | CC(C)c1c[c]c(CN)cc1 + [H] | 112.2 |
| sulfooxy | NCc1ccc(OS(=O)(=O)O)cc1 | NCc1[c]cc(OS(=O)(=O)O)cc1 + [H] | 113.1 |
| acetamido | CC(=O)Nc1ccc(CN)cc1 | CC(=O)Nc1c[c]c(CN)cc1 + [H] | 112.4 |
| mercapto | NCc1ccc(S)cc1 | NCc1[c]cc(S)cc1 + [H] | 112.7 |
| methylthio | CSc1ccc(CN)cc1 | CSc1c[c]c(CN)cc1 + [H] | 112.2 |
| 4-fluorophenyl | NCc1ccc(-c2ccc(F)cc2)cc1 | NCc1[c]cc(-c2ccc(F)cc2)cc1 + [H] | 112.5 |
| methoxy | COc1ccc(CN)cc1 | COc1c[c]c(CN)cc1 + [H] | 112.2 |
| dimethylamino | CN(C)c1ccc(CN)cc1 | CN(C)c1c[c]c(CN)cc1 + [H] | 111.9 |
| tert-butyl | CC(C)(C)c1ccc(CN)cc1 | CC(C)(C)c1c[c]c(CN)cc1 + [H] | 112.1 |
| 4-methylphenyl | Cc1ccc(-c2ccc(CN)cc2)cc1 | Cc1ccc(-c2c[c]c(CN)cc2)cc1 + [H] | 112.3 |

| substituent | molecule | product | bond dissociation enthalpy (kcal/mol) |
| --- | --- | --- | --- |
| carboxy | O=C(O)CNc1cccc(Cc2ccccc2)c1 | O=C(O)[CH]Nc1cccc(Cc2ccccc2)c1 + [H] | 78.6 |
| ethyl | CCCNc1cccc(Cc2ccccc2)c1 | CC[CH]Nc1cccc(Cc2ccccc2)c1 + [H] | 91.0 |
| mercapto | SCNc1cccc(Cc2ccccc2)c1 | S[CH]Nc1cccc(Cc2ccccc2)c1 + [H] | 90.2 |
| H | CNc1cccc(Cc2ccccc2)c1 | [CH2]Nc1cccc(Cc2ccccc2)c1 + [H] | 91.5 |
| methoxy | COCNc1cccc(Cc2ccccc2)c1 | CO[CH]Nc1cccc(Cc2ccccc2)c1 + [H] | 93.3 |
| chloro | ClCNc1cccc(Cc2ccccc2)c1 | Cl[CH]Nc1cccc(Cc2ccccc2)c1 + [H] | 94.9 |
| aminomethyl | NCCNc1cccc(Cc2ccccc2)c1 | NC[CH]Nc1cccc(Cc2ccccc2)c1 + [H] | 89.9 |
| vinyl | C=CCNc1cccc(Cc2ccccc2)c1 | C=C[CH]Nc1cccc(Cc2ccccc2)c1 + [H] | 77.3 |
| fluoro | FCNc1cccc(Cc2ccccc2)c1 | F[CH]Nc1cccc(Cc2ccccc2)c1 + [H] | 98.6 |
| cyano | N#CCNc1cccc(Cc2ccccc2)c1 | N#C[CH]Nc1cccc(Cc2ccccc2)c1 + [H] | 81.6 |
| cyclopropyl | c1ccc(Cc2cccc(NCC3CC3)c2)cc1 | [CH](Nc1cccc(Cc2ccccc2)c1)C1CC1 + [H] | 90.4 |
| methylthio | CSCNc1cccc(Cc2ccccc2)c1 | CS[CH]Nc1cccc(Cc2ccccc2)c1 + [H] | 89.3 |

### Proton affinity

| substituent | molecule | product | proton affinity (kcal/mol) |
| --- | --- | --- | --- |
| isopropyl | COC(=O)c1ncc(C(C)C)cn1 | COC(=O)c1ncc(C(C)C)c[nH+]1 | 223.5 |
| phenyl | COC(=O)c1ncc(-c2ccccc2)cn1 | COC(=O)c1ncc(-c2ccccc2)c[nH+]1 | 223.4 |
| H | COC(=O)c1ncccn1 | COC(=O)c1nccc[nH+]1 | 218.3 |
| carbamoyl | COC(=O)c1ncc(C(N)=O)cn1 | COC(=O)c1ncc(C(N)=O)c[nH+]1 | 217.3 |
| formyl | COC(=O)c1ncc(C=O)cn1 | COC(=O)c1ncc(C=O)c[nH+]1 | 213.5 |
| hydroxy | COC(=O)c1ncc(O)cn1 | COC(=O)c1ncc(O)c[nH+]1 | 218.8 |
| carboxy | COC(=O)c1ncc(C(=O)O)cn1 | COC(=O)c1ncc(C(=O)O)c[nH+]1 | 215.1 |
| fluoro | COC(=O)c1ncc(F)cn1 | COC(=O)c1ncc(F)c[nH+]1 | 212.1 |
| methoxy | COC(=O)c1ncc(OC)cn1 | COC(=O)c1ncc(OC)c[nH+]1 | 221.9 |
| benzyl | COC(=O)c1ncc(Cc2ccccc2)cn1 | COC(=O)c1ncc(Cc2ccccc2)c[nH+]1 | 225.2 |
| acetyl | COC(=O)c1ncc(C(C)=O)cn1 | COC(=O)c1ncc(C(C)=O)c[nH+]1 | 217.0 |
| ethyl | CCc1cnc(C(=O)OC)nc1 | CCc1cnc(C(=O)OC)[nH+]c1 | 222.6 |